Tautomeric equilibria, calculated (gas phase, 298.15 K, ±2 kJ/mol):

tautomer A: tautomer B | ΔH (A to B) (kJ/mol) | ΔG (A to B) (kJ/mol) | B at equilibrium (%)
COC(O)=CC(=N)OCC1CCC1: COC(=O)CC(=N)OCC1CCC1 | -48 | -52 | >99
COC(=O)C=C(N)OCC1CCC1: COC(=O)CC(=N)OCC1CCC1 | 8 | 6 | 9